Bond lengths and angles (calculated, isolated molecules, atoms numbered as in the SMILES, hydrogens last)

C[C@]1(Br)CCC[C@](C(F)F)(S(N)(=O)=O)CC1:

{"bond": "C1-C2", "length_angstrom": 1.520}
{"bond": "C2-Br3", "length_angstrom": 1.985}
{"bond": "C2-C4", "length_angstrom": 1.523}
{"bond": "C4-C5", "length_angstrom": 1.528}
{"bond": "C5-C6", "length_angstrom": 1.529}
{"bond": "C6-C7", "length_angstrom": 1.543}
{"bond": "C7-C8", "length_angstrom": 1.529}
{"bond": "C8-F9", "length_angstrom": 1.366}
{"bond": "C8-F10", "length_angstrom": 1.357}
{"bond": "C7-S11", "length_angstrom": 1.821}
{"bond": "S11-N12", "length_angstrom": 1.625}
{"bond": "S11=O13", "length_angstrom": 1.427}
{"bond": "S11=O14", "length_angstrom": 1.427}
{"bond": "C7-C15", "length_angstrom": 1.535}
{"bond": "C15-C16", "length_angstrom": 1.535}
{"bond": "C16-C2", "length_angstrom": 1.529}

{"angle": "C1-C2-Br3", "value_degrees": 106.1}
{"angle": "C1-C2-C4", "value_degrees": 112.1}
{"angle": "C1-C2-C16", "value_degrees": 113.0}
{"angle": "Br3-C2-C4", "value_degrees": 105.7}
{"angle": "Br3-C2-C16", "value_degrees": 105.0}
{"angle": "C4-C2-C16", "value_degrees": 114.1}
{"angle": "C2-C4-C5", "value_degrees": 114.8}
{"angle": "C4-C5-C6", "value_degrees": 113.8}
{"angle": "C5-C6-C7", "value_degrees": 117.2}
{"angle": "C6-C7-C8", "value_degrees": 106.6}
{"angle": "C6-C7-S11", "value_degrees": 106.4}
{"angle": "C6-C7-C15", "value_degrees": 116.0}
{"angle": "C8-C7-S11", "value_degrees": 106.7}
{"angle": "C8-C7-C15", "value_degrees": 111.7}

C=CCCC(=O)/N=C/CC(=O)O:

{"bond": "C1=C2", "length_angstrom": 1.333}
{"bond": "C2-C3", "length_angstrom": 1.498}
{"bond": "C3-C4", "length_angstrom": 1.535}
{"bond": "C4-C5", "length_angstrom": 1.506}
{"bond": "C5=O6", "length_angstrom": 1.207}
{"bond": "C5-N7", "length_angstrom": 1.418}
{"bond": "N7=C8", "length_angstrom": 1.269}
{"bond": "C8-C9", "length_angstrom": 1.494}
{"bond": "C9-C10", "length_angstrom": 1.505}
{"bond": "C10=O11", "length_angstrom": 1.203}
{"bond": "C10-O12", "length_angstrom": 1.344}

{"angle": "C1-C2-C3", "value_degrees": 124.4}
{"angle": "C2-C3-C4", "value_degrees": 111.6}
{"angle": "C3-C4-C5", "value_degrees": 111.5}
{"angle": "C4-C5-O6", "value_degrees": 124.5}
{"angle": "C4-C5-N7", "value_degrees": 113.6}
{"angle": "O6-C5-N7", "value_degrees": 121.8}
{"angle": "C5-N7-C8", "value_degrees": 117.2}
{"angle": "N7-C8-C9", "value_degrees": 120.6}
{"angle": "C8-C9-C10", "value_degrees": 111.7}
{"angle": "C9-C10-O11", "value_degrees": 125.4}
{"angle": "C9-C10-O12", "value_degrees": 111.5}
{"angle": "O11-C10-O12", "value_degrees": 123.1}

C=CCCC(=O)/N=C\CC(=O)O:

{"bond": "C1=C2", "length_angstrom": 1.332}
{"bond": "C2-C3", "length_angstrom": 1.499}
{"bond": "C3-C4", "length_angstrom": 1.527}
{"bond": "C4-C5", "length_angstrom": 1.505}
{"bond": "C5=O6", "length_angstrom": 1.219}
{"bond": "C5-N7", "length_angstrom": 1.393}
{"bond": "N7=C8", "length_angstrom": 1.273}
{"bond": "C8-C9", "length_angstrom": 1.501}
{"bond": "C9-C10", "length_angstrom": 1.532}
{"bond": "C10=O11", "length_angstrom": 1.199}
{"bond": "C10-O12", "length_angstrom": 1.332}

{"angle": "C1-C2-C3", "value_degrees": 124.3}
{"angle": "C2-C3-C4", "value_degrees": 111.3}
{"angle": "C3-C4-C5", "value_degrees": 111.6}
{"angle": "C4-C5-O6", "value_degrees": 122.7}
{"angle": "C4-C5-N7", "value_degrees": 114.9}
{"angle": "O6-C5-N7", "value_degrees": 122.2}
{"angle": "C5-N7-C8", "value_degrees": 121.2}
{"angle": "N7-C8-C9", "value_degrees": 126.8}
{"angle": "C8-C9-C10", "value_degrees": 110.1}
{"angle": "C9-C10-O11", "value_degrees": 122.3}
{"angle": "C9-C10-O12", "value_degrees": 115.5}
{"angle": "O11-C10-O12", "value_degrees": 122.2}

c1ccc2cc3scnc3cc2c1:

{"bond": "C1:C2", "length_angstrom": 1.417}
{"bond": "C2:C3", "length_angstrom": 1.367}
{"bond": "C3:C4", "length_angstrom": 1.422}
{"bond": "C4:C5", "length_angstrom": 1.410}
{"bond": "C5:C6", "length_angstrom": 1.375}
{"bond": "C6:S7", "length_angstrom": 1.735}
{"bond": "S7:C8", "length_angstrom": 1.745}
{"bond": "C8:N9", "length_angstrom": 1.288}
{"bond": "N9:C10", "length_angstrom": 1.391}
{"bond": "C10:C11", "length_angstrom": 1.377}
{"bond": "C11:C12", "length_angstrom": 1.407}
{"bond": "C12:C13", "length_angstrom": 1.422}
{"bond": "C13:C1", "length_angstrom": 1.367}
{"bond": "C12:C4", "length_angstrom": 1.428}
{"bond": "C10:C6", "length_angstrom": 1.423}

{"angle": "C2-C1-C13", "value_degrees": 120.3}
{"angle": "C1-C2-C3", "value_degrees": 120.3}
{"angle": "C2-C3-C4", "value_degrees": 120.9}
{"angle": "C3-C4-C5", "value_degrees": 121.1}
{"angle": "C3-C4-C12", "value_degrees": 118.8}
{"angle": "C5-C4-C12", "value_degrees": 120.0}
{"angle": "C4-C5-C6", "value_degrees": 118.7}
{"angle": "C5-C6-S7", "value_degrees": 129.2}
{"angle": "C5-C6-C10", "value_degrees": 121.7}
{"angle": "S7-C6-C10", "value_degrees": 109.1}
{"angle": "C6-S7-C8", "value_degrees": 88.5}
{"angle": "S7-C8-N9", "value_degrees": 117.6}
{"angle": "C8-N9-C10", "value_degrees": 109.9}
{"angle": "N9-C10-C11", "value_degrees": 125.0}

S[C@H]1CCC[C@H](Cc2ccccc2)C1:

{"bond": "S1-C2", "length_angstrom": 1.817}
{"bond": "C2-C3", "length_angstrom": 1.524}
{"bond": "C3-C4", "length_angstrom": 1.527}
{"bond": "C4-C5", "length_angstrom": 1.526}
{"bond": "C5-C6", "length_angstrom": 1.530}
{"bond": "C6-C7", "length_angstrom": 1.538}
{"bond": "C7-C8", "length_angstrom": 1.504}
{"bond": "C8:C9", "length_angstrom": 1.394}
{"bond": "C9:C10", "length_angstrom": 1.392}
{"bond": "C10:C11", "length_angstrom": 1.389}
{"bond": "C11:C12", "length_angstrom": 1.392}
{"bond": "C12:C13", "length_angstrom": 1.389}
{"bond": "C6-C14", "length_angstrom": 1.533}
{"bond": "C14-C2", "length_angstrom": 1.525}
{"bond": "C13:C8", "length_angstrom": 1.396}

{"angle": "S1-C2-C3", "value_degrees": 112.3}
{"angle": "S1-C2-C14", "value_degrees": 111.9}
{"angle": "C3-C2-C14", "value_degrees": 111.0}
{"angle": "C2-C3-C4", "value_degrees": 110.9}
{"angle": "C3-C4-C5", "value_degrees": 111.0}
{"angle": "C4-C5-C6", "value_degrees": 112.5}
{"angle": "C5-C6-C7", "value_degrees": 111.6}
{"angle": "C5-C6-C14", "value_degrees": 110.2}
{"angle": "C7-C6-C14", "value_degrees": 112.5}
{"angle": "C6-C7-C8", "value_degrees": 112.7}
{"angle": "C7-C8-C9", "value_degrees": 121.5}
{"angle": "C7-C8-C13", "value_degrees": 120.1}
{"angle": "C9-C8-C13", "value_degrees": 118.4}
{"angle": "C8-C9-C10", "value_degrees": 120.9}

CN(Cc1ccccc1)C(=O)CC(N)=O:

{"bond": "C1-N2", "length_angstrom": 1.453}
{"bond": "N2-C3", "length_angstrom": 1.459}
{"bond": "C3-C4", "length_angstrom": 1.506}
{"bond": "C4:C5", "length_angstrom": 1.397}
{"bond": "C5:C6", "length_angstrom": 1.388}
{"bond": "C6:C7", "length_angstrom": 1.393}
{"bond": "C7:C8", "length_angstrom": 1.388}
{"bond": "C8:C9", "length_angstrom": 1.393}
{"bond": "N2-C10", "length_angstrom": 1.351}
{"bond": "C10=O11", "length_angstrom": 1.229}
{"bond": "C10-C12", "length_angstrom": 1.516}
{"bond": "C12-C13", "length_angstrom": 1.523}
{"bond": "C13-N14", "length_angstrom": 1.355}
{"bond": "C13=O15", "length_angstrom": 1.216}
{"bond": "C9:C4", "length_angstrom": 1.391}

{"angle": "C1-N2-C3", "value_degrees": 116.2}
{"angle": "C1-N2-C10", "value_degrees": 124.8}
{"angle": "C3-N2-C10", "value_degrees": 118.8}
{"angle": "N2-C3-C4", "value_degrees": 112.2}
{"angle": "C3-C4-C5", "value_degrees": 119.7}
{"angle": "C3-C4-C9", "value_degrees": 121.0}
{"angle": "C5-C4-C9", "value_degrees": 119.2}
{"angle": "C4-C5-C6", "value_degrees": 120.3}
{"angle": "C5-C6-C7", "value_degrees": 120.2}
{"angle": "C6-C7-C8", "value_degrees": 119.8}
{"angle": "C7-C8-C9", "value_degrees": 119.9}
{"angle": "C8-C9-C4", "value_degrees": 120.6}
{"angle": "N2-C10-O11", "value_degrees": 122.8}
{"angle": "N2-C10-C12", "value_degrees": 117.9}